Calculated positions (bohr), relaxed positions (bohr), forces (hartree/bohr, ±0.00018) and work on the way back, half of force times distance (hartree), a distorted molecule. Atoms in the order of the SMILES, hydrogens last

C=C(/C=C/O)CC#N:

atom x y z x0 y0 z0 Fx Fy Fz work
C1 2.592 2.321 0.836 2.669 2.322 0.793 0.0696 -0.0195 -0.0047 0.0028
C2 0.762 0.772 0.303 0.742 0.773 0.256 -0.0400 -0.0217 -0.0122 0.0007
C3 1.180 -1.850 -0.431 1.176 -1.854 -0.448 -0.0135 -0.0133 -0.0054 0.0001
C4 -0.725 -3.508 -1.020 -0.644 -3.518 -1.010 0.0648 0.0204 0.0121 0.0026
O5 -0.336 -5.925 -1.670 -0.275 -5.968 -1.668 0.0455 -0.0237 -0.0033 0.0019
C6 -1.968 1.680 0.349 -1.978 1.639 0.344 -0.0062 -0.0225 -0.0061 0.0005
C7 -2.251 4.297 1.067 -2.268 4.288 1.060 -0.0013 -0.0035 -0.0056 0.0000
N8 -2.525 6.380 1.619 -2.482 6.386 1.629 -0.0008 0.0130 0.0042 0.0000
H9 4.606 1.633 0.687 4.593 1.642 0.711 -0.0252 0.0102 0.0044 0.0003
H10 2.300 4.192 1.300 2.367 4.271 1.317 -0.0048 0.0358 0.0099 0.0013
H11 3.185 -2.421 -0.509 3.133 -2.468 -0.508 -0.0132 -0.0012 -0.0005 0.0004
H12 -2.621 -3.001 -0.931 -2.633 -3.063 -0.995 -0.0304 0.0044 -0.0009 0.0001
H13 1.567 -6.322 -1.625 1.507 -6.321 -1.670 -0.0523 0.0135 -0.0009 0.0016
H14 -3.012 0.551 1.770 -3.043 0.493 1.686 0.0018 0.0034 -0.0094 0.0003
H15 -2.851 1.339 -1.554 -2.863 1.373 -1.501 0.0060 0.0050 0.0186 0.0005

Sum of the work: 0.0131 hartree. Energy above the relaxed shape: 0.0133 hartree